Bond dissociation enthalpies of CC(CC=O)CCC=O, computed (isolated molecules, 298.15 K, some bonds left out, from a machine-learned potential, ±0.5 kcal/mol)

bond	radicals formed	bond dissociation enthalpy (kcal/mol)
C-H	[CH2]C(CC=O)CCC=O + [H]	101.8
C-H	CC([CH]CC=O)CC=O + [H]	100.1
C-H	CC(C[CH]C=O)CC=O + [H]	91.4
C-H	CC(CC=O)CC[C]=O + [H]	90.0
C-H	CC(C[C]=O)CCC=O + [H]	90.0
C-H	CC([CH]C=O)CCC=O + [H]	89.9
C-C	C[CH]CC=O + [CH2]CC=O	88.0
C-C	[CH3] + O=CC[CH]CCC=O	87.6
C-C	[CH2]C(C)CCC=O + [CH]=O	84.2
C-C	[CH2]CC(C)CC=O + [CH]=O	83.7
C-C	[CH2]C(C)CC=O + [CH2]C=O	83.2
C-C	C[CH]CCC=O + [CH2]C=O	81.6